Enthalpies of isomers (computed, gas phase, 298.15 K, ±0.012 eV)

C19H19F3:

| isomer | relative enthalpy (eV) |
| --- | --- |
| Cc1ccccc1[C@H](C)[C@H]1Cc2ccccc2[C@@H]1C(F)(F)F | 0.000 |
| Cc1ccccc1[C@H](C)[C@@H]1Cc2ccccc2[C@H]1C(F)(F)F | 0.012 |
| Cc1ccccc1[C@H](C)[C@@H]1Cc2ccccc2[C@@H]1C(F)(F)F | 0.100 |
| Cc1ccccc1[C@H](C)[C@H]1Cc2ccccc2[C@H]1C(F)(F)F | 0.102 |

C10H10F3NO:

| isomer | relative enthalpy (eV) |
| --- | --- |
| N/C=C\OCc1ccc(C(F)(F)F)cc1 | 0.000 |
| N/C=C/OCc1ccc(C(F)(F)F)cc1 | 0.161 |